## Reaction energies, calculated (isolated molecules, 298.15 K, ±4 kJ/mol)

{"reaction": "CC(=O)c1ccc2c(Br)c[nH]c2c1 + [H][H] -> CC(O)c1ccc2c(Br)c[nH]c2c1", "type": "hydrogenation of the C=O bond", "delta_h_kj_per_mol": -47.6}
{"reaction": "CC(=O)c1ccc2c(Br)c[nH]c2c1 + O -> CC(O)(O)c1ccc2c(Br)c[nH]c2c1", "type": "hydration of the carbonyl group", "delta_h_kj_per_mol": -10.0}
{"reaction": "CC(=O)c1ccc2c(C#N)c[nH]c2c1 + O -> CC(=O)c1ccc2c(C(N)=O)c[nH]c2c1", "type": "addition of water to the C≡N bond", "delta_h_kj_per_mol": -72.8}
{"reaction": "CC(=O)c1ccc2c(C#N)c[nH]c2c1 + [H][H] -> CC(O)c1ccc2c(C#N)c[nH]c2c1", "type": "hydrogenation of the C=O bond", "delta_h_kj_per_mol": -49.3}
{"reaction": "CC(=O)c1ccc2c(C(C)=O)c[nH]c2c1 + ClCl -> CC(=O)c1cc2[nH]cc(C(C)=O)c2cc1Cl + Cl", "type": "chlorination of the aromatic ring", "delta_h_kj_per_mol": -101.9}
{"reaction": "CC(=O)c1ccc2c(C(C)=O)c[nH]c2c1 + CN -> CN=C(C)c1ccc2c(C(C)=O)c[nH]c2c1 + O", "type": "imine formation with methylamine", "delta_h_kj_per_mol": 3.9}
{"reaction": "CC(=O)c1ccc2c(C(C)C)c[nH]c2c1 + ClCl -> CC(=O)c1ccc2c(C(C)C)c[nH]c2c1Cl + Cl", "type": "chlorination of the aromatic ring", "delta_h_kj_per_mol": -108.3}
{"reaction": "CC(=O)c1ccc2c(C(C)C)c[nH]c2c1 + ClCl -> CC(=O)c1ccc2c(C(C)C)c(Cl)[nH]c2c1 + Cl", "type": "chlorination of the aromatic ring", "delta_h_kj_per_mol": -118.6}
{"reaction": "CC(=O)c1ccc2c(C3CC3)c[nH]c2c1 + [H][H] -> CC(O)c1ccc2c(C3CC3)c[nH]c2c1", "type": "hydrogenation of the C=O bond", "delta_h_kj_per_mol": -45.8}
{"reaction": "CC(=O)c1ccc2c(C3CC3)c[nH]c2c1 + CO -> COC(C)(O)c1ccc2c(C3CC3)c[nH]c2c1", "type": "addition of methanol to the carbonyl group", "delta_h_kj_per_mol": -25.7}
{"reaction": "CC(=O)c1ccc2c(C=O)c[nH]c2c1 + CN -> CN=C(C)c1ccc2c(C=O)c[nH]c2c1 + O", "type": "imine formation with methylamine", "delta_h_kj_per_mol": 3.0}
{"reaction": "CC(=O)c1ccc2c(C=O)c[nH]c2c1 + C -> CC + O=Cc1ccc2c(C=O)c[nH]c2c1", "type": "exchange of groups with methane", "delta_h_kj_per_mol": 36.3}
{"reaction": "CC(=O)c1ccc2c(CN)c[nH]c2c1 + O -> CC(O)(O)c1ccc2c(CN)c[nH]c2c1", "type": "hydration of the carbonyl group", "delta_h_kj_per_mol": -8.0}
{"reaction": "CC(=O)c1ccc2c(CN)c[nH]c2c1 + O[N+](=O)[O-] -> CC(=O)c1ccc2c(CN)c[nH]c2c1[N+](=O)[O-] + O", "type": "nitration of the aromatic ring with nitric acid", "delta_h_kj_per_mol": -113.5}
{"reaction": "CC(=O)c1ccc2c(CO)c[nH]c2c1 + O[N+](=O)[O-] -> CC(=O)c1cc2[nH]cc(CO)c2cc1[N+](=O)[O-] + O", "type": "nitration of the aromatic ring with nitric acid", "delta_h_kj_per_mol": -104.9}
{"reaction": "CC(=O)c1ccc2c(CO)c[nH]c2c1 + ClCl -> CC(=O)c1ccc2c(CO)c[nH]c2c1Cl + Cl", "type": "chlorination of the aromatic ring", "delta_h_kj_per_mol": -106.8}